## Deprotonation enthalpies, calculated (gas phase, 298.15 K, ±1.9 kJ/mol)

### C=COC(C=C)CO

| ion formed | atom | deprotonation enthalpy (kJ/mol) |
| --- | --- | --- |
| C=COC(C=C)C[O-] | O | 1539 |

### Cc1scnc1CN

| ion formed | atom | deprotonation enthalpy (kJ/mol) |
| --- | --- | --- |
| Cc1scnc1C[NH-] | N | 1624 |

### CC(=O)NC(C)(N)O

| ion formed | atom | deprotonation enthalpy (kJ/mol) |
| --- | --- | --- |
| CC(=O)[N-]C(C)(N)O | N | 1471 |
| CC(=O)NC(C)(N)[O-] | O | 1501 |
| [CH2-]C(=O)NC(C)(N)O | C | 1531 |
| CC(=O)NC(C)([NH-])O | N | 1565 |

### CC(=O)OCC(=O)CN

| ion formed | atom | deprotonation enthalpy (kJ/mol) |
| --- | --- | --- |
| CC(=O)O[CH-]C(=O)CN | C | 1490 |
| CC(=O)OCC(=O)[CH-]N | C | 1499 |
| CC(=O)OCC(=O)C[NH-] | N | 1588 |